Computed geometry (isolated molecules, Å, at the energy minimum)

27
C10H15NO
C -0.799 -0.561 -2.307
H 1.722 -1.432 1.333
H 1.632 0.329 -3.201
H 0.047 -0.110 3.488
N -2.267 -1.826 -0.898
C -0.482 -0.500 2.619
H -0.524 -0.292 -3.314
H 0.516 1.950 2.365
C -0.527 -0.435 0.093
C -1.600 -1.320 0.149
O 0.916 0.808 -1.312
C -0.125 -0.052 -1.202
C 1.312 1.192 -2.617
C -1.856 -1.438 -2.098
H -0.417 -1.588 2.650
H -2.392 -1.842 -2.948
H -1.959 -1.655 1.111
C 1.637 -0.345 1.360
H -1.529 -0.212 2.709
C 0.161 0.075 1.356
C 0.050 1.603 1.441
H 2.147 1.870 -2.483
H -0.996 1.909 1.455
H 2.173 0.065 0.509
H 2.115 0.010 2.274
H 0.543 2.090 0.605
H 0.503 1.707 -3.137

Structure: COc1ccncc1C(C)(C)C

22
C9H10O2S
H -2.578 1.696 -1.472
H 0.065 2.427 -2.051
H 0.114 -0.003 3.911
S 1.743 1.381 2.783
C 0.409 -1.978 -0.213
C -0.342 0.408 -1.458
H 0.697 -2.888 0.292
H 0.332 -2.843 -2.169
O 0.810 -1.950 2.540
H -0.954 1.527 -3.173
C 0.236 -0.817 0.548
H -0.337 -0.732 -3.271
C 0.205 -1.945 -1.582
H -0.563 0.936 2.566
C -0.745 1.702 -2.115
H 2.601 0.453 3.221
O -1.849 2.320 -1.470
C 0.458 -0.908 2.022
C 0.273 0.319 2.886
H -0.265 1.281 0.484
C -0.136 0.368 -0.079
C -0.173 -0.754 -2.201

Structure: O=C(CS)c1cccc(CO)c1

47
C13H26N4O2S2
N -0.024 -1.712 -3.278
C -1.006 2.255 0.563
H 0.876 -0.258 -2.035
H -1.870 -2.812 -0.210
C 2.443 -0.130 3.541
N -0.699 -1.249 -1.063
H 2.916 1.084 1.953
C -1.777 -0.603 1.044
C -3.192 -0.692 0.485
H 1.221 -1.954 -1.644
C 3.893 -0.168 3.953
C 0.683 -0.220 0.722
H -2.366 0.442 -2.031
H 1.520 -2.517 -4.222
H -1.505 -1.554 1.504
C 0.441 -1.251 -1.974
H -3.886 -0.978 1.275
C 0.065 2.826 -1.995
H 4.287 -1.158 3.736
H 0.883 -1.229 1.092
N 2.162 0.658 2.464
C -0.881 -2.632 -0.616
O 1.584 -0.764 4.126
H -2.573 2.171 -1.697
H -0.766 -3.262 -1.493
S -3.780 0.892 -0.147
C -1.017 1.198 -0.549
N 0.995 -1.655 -4.271
H 0.511 3.481 -1.245
H -1.776 0.123 1.855
C -2.385 1.197 -1.246
C 0.833 0.725 1.907
H 4.500 0.578 3.444
H -3.266 -1.424 -0.315
H -1.799 2.063 1.277
H 3.951 -0.013 5.026
C -0.686 -0.228 0.018
H -0.766 -1.093 -3.579
O -0.027 1.493 -1.532
H 1.457 0.036 -0.001
H 0.157 0.457 2.715
H -1.222 3.232 0.130
H 0.718 2.794 -2.864
H -0.137 -2.940 0.132
S 0.566 2.455 1.426
H -0.900 3.230 -2.305
H 1.644 -0.894 -4.079

Structure: CO[C@@]12CSCC[C@]1(N(C)CNN)C[C@@H](NC(C)=O)SC2

47
C13H26N4O2S2
H -0.375 -0.160 3.239
C 2.153 2.891 -1.417
C -0.379 1.682 -1.161
H -2.813 -1.764 -1.850
H -0.316 -2.094 0.265
H -5.216 -3.110 -0.425
H -4.060 -3.650 -1.649
H 1.898 -1.998 0.543
C -0.308 -1.233 -0.404
C 0.892 0.828 -1.085
H 3.672 -0.057 -0.947
H 0.212 -0.140 -2.904
C -3.225 -2.525 0.013
S -1.895 0.769 -1.525
H -0.495 2.240 -0.235
N -0.940 2.671 2.496
H 2.638 -0.511 1.108
C -1.717 -0.657 -0.411
S 2.283 -1.219 -2.504
H -1.325 2.013 1.823
C 1.150 0.196 -2.466
O 2.027 1.644 -0.763
H 1.545 0.979 -3.111
H -0.302 2.391 -1.986
C 0.769 -0.230 0.053
C 2.121 -0.968 0.262
H 2.047 2.812 -2.500
H 1.955 1.049 2.451
C 3.096 -0.977 -0.912
H -4.125 -4.445 -0.058
H 3.788 -1.813 -0.819
H 0.897 -1.220 2.630
N -2.687 -1.629 -0.862
H 1.397 2.105 1.155
H 0.194 1.687 3.769
H 3.156 3.245 -1.194
H -0.060 -1.623 -1.389
N 0.340 2.214 2.922
H 1.432 3.621 -1.043
H -2.008 -0.361 0.591
C 1.065 1.438 1.937
H -0.808 3.559 2.030
C -0.001 -0.656 2.347
H -0.776 -1.351 2.040
C -4.210 -3.498 -0.582
O -2.952 -2.511 1.201
N 0.267 0.361 1.328

Structure: CO[C@@]12CSCC[C@]1(N(C)CNN)C[C@H](NC(C)=O)SC2

25
C10H11NO2S
C 1.361 2.504 0.210
C 0.649 1.312 0.332
H 0.340 -4.497 -0.392
H -0.423 0.021 1.690
C -0.188 -3.550 -0.468
N -0.456 -0.489 -0.863
H -0.425 -0.785 -2.921
H 1.079 3.641 3.389
C 1.510 3.343 1.306
C -0.703 -1.304 -2.003
H -1.258 -3.730 -0.384
C 0.959 2.990 2.534
H -1.187 -0.464 -0.172
O 1.252 0.601 -1.857
C 0.102 0.958 1.566
H -0.160 1.513 3.619
O -2.879 -1.625 -1.079
C -2.145 -1.736 -2.033
H 2.059 4.268 1.205
H 0.146 -2.892 0.330
H -2.465 -2.226 -2.963
S 0.258 -2.860 -2.071
C 0.259 1.796 2.664
C 0.525 0.461 -0.890
H 1.789 2.751 -0.751

Structure: CS[C@@H](C=O)NC(=O)c1ccccc1